Calculated conformers of CC(=O)Nc1ccc(C#N)c(Cc2sc3c(c2CO)CCC3)n1 (gas phase, atoms numbered as in the SMILES, hydrogens last, ±0.4 kJ/mol):

| conformer | shape | energy above the lowest (kJ/mol) |
| --- | --- | --- |
| 1 | C1-C2-N4-C5 -179°; C2-N4-C5-C6 -1°; C8-C11-C12-C13 -106°; C11-C12-C13-S14 81°; C16-C17-C18-O19 -96°; hydrogen bond O19-H···N23 1.90 Å | 0.00 |
| 2 | C1-C2-N4-C5 180°; C2-N4-C5-C6 0°; C8-C11-C12-C13 107°; C11-C12-C13-S14 -82°; C16-C17-C18-O19 97°; hydrogen bond O19-H···N23 1.89 Å | 0.49 |
| 3 | C1-C2-N4-C5 -179°; C2-N4-C5-C6 0°; C8-C11-C12-C13 71°; C11-C12-C13-S14 53°; C16-C17-C18-O19 -56°; hydrogen bond O19-H···N10 2.07 Å | 2.84 |
| 4 | C1-C2-N4-C5 -178°; C2-N4-C5-C6 1°; C8-C11-C12-C13 71°; C11-C12-C13-S14 53°; C16-C17-C18-O19 -55°; hydrogen bond O19-H···N10 2.08 Å | 3.00 |
| 5 | C1-C2-N4-C5 177°; C2-N4-C5-C6 1°; C8-C11-C12-C13 75°; C11-C12-C13-S14 58°; C16-C17-C18-O19 60° | 15.72 |